Proton affinities, computed (gas phase, 298.15 K, ±0.6 kcal/mol):

COC(=O)C1CCC(=O)C(CO)C1

ion formed	atom	proton affinity (kcal/mol)
COC(=O)C1CCC(=[OH+])C(CO)C1	O	207.6
COC(=[OH+])C1CCC(=O)C(CO)C1	O	196.7
C[OH+]C(=O)C1CCC(=O)C(CO)C1	O	176.5

COC(=O)C1CCC(=O)C(Cc2ccccc2)C1

ion formed	atom	proton affinity (kcal/mol)
COC(=O)C1CCC(=[OH+])C(Cc2ccccc2)C1	O	211.2
COC(=[OH+])C1CCC(=O)C(Cc2ccccc2)C1	O	204.5
C[OH+]C(=O)C1CCC(=O)C(Cc2ccccc2)C1	O	185.6